## Geometry, calculated (isolated molecules, Å, at the energy minimum)

31
C11H20
C -1.22 0.83 -1.13
H 3.70 2.38 1.12
C -2.70 -1.10 -1.68
C 2.53 0.76 0.13
H -0.43 0.43 -1.78
H -1.84 1.50 -1.73
C -2.06 -0.30 -0.55
H 4.19 1.45 -1.17
H -1.13 -0.40 2.29
H 1.86 1.49 -0.31
H -3.34 -0.46 -2.29
C -0.49 -0.64 1.45
H 1.47 -1.04 -0.36
C 3.93 0.75 -0.39
H -1.81 -2.08 0.63
H -3.78 -0.51 0.77
H -3.31 -1.92 -1.30
C 0.81 -0.34 1.56
H 2.65 -1.20 0.93
H -1.94 -1.53 -2.34
C -3.17 0.28 0.33
H -0.75 1.41 -0.34
H 3.94 0.72 1.83
H -0.45 -1.71 -0.40
C 1.87 -0.54 0.53
C -1.18 -1.27 0.27
H 1.14 0.12 2.48
C 3.64 1.31 0.98
H -2.75 0.88 1.15
H -3.82 0.92 -0.25
H 4.44 -0.20 -0.44
SMILES: CC(C)(C)C/C=C\CC1CC1

23
C7H14NP
H -0.09 2.20 0.50
N -0.03 1.58 1.30
H 0.64 -1.28 -0.36
C -0.29 0.20 0.91
C -1.12 -0.35 3.18
P 0.53 0.72 -1.74
H -0.27 -1.73 1.85
H 1.86 0.26 -3.72
H -0.71 -1.28 -2.45
H -1.79 0.03 -1.92
H -1.30 0.05 0.51
H 1.86 -1.15 -2.63
H 0.87 -0.57 2.54
H 2.86 0.27 -2.27
H -1.02 0.12 -3.50
H 1.73 -0.00 0.23
C -0.14 -0.69 2.14
C 1.90 -0.06 -2.68
C 0.72 -0.21 -0.16
H -0.73 1.89 1.97
H -2.64 0.22 4.75
C -1.93 -0.04 4.01
C -0.88 -0.20 -2.47
SMILES: C#CC[C@@H](N)CP(C)C

24
C9H11BrOS2
H -2.24 -1.47 1.07
C -0.56 0.39 -1.20
C -3.05 1.64 -1.19
H -2.37 2.45 -0.93
C 1.58 1.21 1.84
C 0.68 -0.25 -1.13
H 2.21 -2.99 0.06
H 1.59 1.00 2.90
O -2.84 0.51 -0.36
H 2.87 -1.72 -0.98
C -0.18 -1.76 0.52
C 0.89 -1.32 -0.27
H 1.49 0.10 -1.75
S 3.13 -1.28 1.37
H -0.68 1.23 -1.87
S 3.14 0.73 1.06
C 2.25 -1.92 -0.11
Br 1.40 3.12 1.61
H -0.03 -2.59 1.20
H -2.92 1.39 -2.24
H -4.07 1.96 -1.01
C -1.60 -0.04 -0.39
C -1.41 -1.14 0.46
H 0.73 0.74 1.35
SMILES: COc1ccc(CSSCBr)cc1

26
C10H13FO2
H 1.55 -2.13 -0.62
C 0.56 2.18 1.25
H 0.18 1.00 -1.89
O 0.53 3.28 2.05
H 0.24 5.26 2.21
H 0.05 3.10 -0.63
C 0.21 4.51 1.42
O -0.42 -3.53 -1.37
C 0.70 -0.20 -0.21
H -2.02 -4.36 -0.33
C -0.57 -2.25 -0.82
C 0.37 0.99 -0.83
H -0.83 -2.31 0.25
C 0.89 0.98 1.89
C 0.30 2.19 -0.11
H 1.23 -1.11 1.67
H -0.78 4.48 0.98
H -2.40 -3.73 -1.95
H -1.36 -1.69 -1.33
F 0.94 -1.25 -2.31
H 1.10 1.00 2.95
C 0.73 -1.50 -0.96
C 0.96 -0.19 1.17
H -1.45 -5.22 -1.77
C -1.64 -4.24 -1.35
H 0.95 4.76 0.65
SMILES: COC[C@@H](F)c1ccc(OC)cc1

12
C2H5BFNO2
O 0.54 0.17 2.15
F -1.76 1.69 -0.86
N 0.16 0.47 -0.24
O 1.73 -1.13 0.59
C -0.24 -0.11 -1.52
H -1.91 -0.13 -0.01
C -1.21 0.48 -0.57
H 2.16 -1.44 1.39
H -0.20 -1.19 -1.62
H -0.07 0.90 2.22
B 0.81 -0.17 0.86
H 0.01 0.47 -2.39
SMILES: OB(O)[N@@]1C[C@@H]1F